# Computed reaction enthalpies from bond strengths (isolated molecules, 298.15 K, bond dissociation enthalpies in kJ/mol, ±2 kJ/mol)

C=COC(C=CS(C)=O)C(C)(C)C + Cl (hydrogen chloride) -> CC(C)(C)Cl + C=COCC=CS(C)=O; broken C-C in C=COC(C=CS(C)=O)C(C)(C)C 295, Cl-H in Cl (hydrogen chloride) 431; formed C-Cl in CC(C)(C)Cl 357, C-H in C=COCC=CS(C)=O 344; ΔH 726 - 701 = 25 kJ/mol